# Conformers, computed (isolated molecules, atoms numbered as in the SMILES, hydrogens last, from a machine-learned potential, ±0.1 kcal/mol)

## C#Cc1ccc(/C=N\[C@H]2CCC[C@H](OC)C2)cc1C(=C)C#N

conformer,shape,energy above the lowest (kcal/mol)
1,C5-C6-C7-N8 -142°; C7-N8-C9-C10 127°; C12-C13-O14-C15 153°; C17-C18-C19-C20 -48°; N8 on C9 equatorial; O14 on C13 axial,0.00
2,C5-C6-C7-N8 124°; C7-N8-C9-C10 155°; C12-C13-O14-C15 165°; C17-C18-C19-C20 48°; N8 on C9 equatorial; O14 on C13 axial,0.07
3,C5-C6-C7-N8 30°; C7-N8-C9-C10 140°; C12-C13-O14-C15 70°; C17-C18-C19-C20 -49°; N8 on C9 equatorial; O14 on C13 axial,0.38
4,C5-C6-C7-N8 -43°; C7-N8-C9-C10 110°; C12-C13-O14-C15 71°; C17-C18-C19-C20 50°; N8 on C9 equatorial; O14 on C13 axial,1.28
5,C5-C6-C7-N8 -44°; C7-N8-C9-C10 110°; C12-C13-O14-C15 161°; C17-C18-C19-C20 50°; N8 on C9 axial; O14 on C13 equatorial,2.26

## C[Si](C)(C)c1ccnc(CN)n1

conformer,shape,energy above the lowest (kcal/mol)
1,C1-Si2-C5-C6 6°; N8-C9-C10-N11 -150°; C9-C10-N11-H26 66°,0.00
2,C1-Si2-C5-C6 0°; N8-C9-C10-N11 -156°; C9-C10-N11-H26 -162°,0.55
3,C1-Si2-C5-C6 -2°; N8-C9-C10-N11 -32°; C9-C10-N11-H26 47°,0.57
4,C1-Si2-C5-C6 178°; N8-C9-C10-N11 -151°; C9-C10-N11-H26 66°,0.87
5,C1-Si2-C5-C6 -58°; N8-C9-C10-N11 -34°; C9-C10-N11-H26 50°,0.89

## C=C[C@H](N/C=C/OC(C)=O)c1ccc(F)cc1

conformer,shape,energy above the lowest (kcal/mol)
1,C1-C2-C3-N4 -117°; C2-C3-N4-C5 164°; C3-N4-C5-C6 14°; C5-C6-O7-C8 172°; C6-O7-C8-C9 -180°,0.00
2,C1-C2-C3-N4 15°; C2-C3-N4-C5 166°; C3-N4-C5-C6 13°; C5-C6-O7-C8 176°; C6-O7-C8-C9 -179°,0.80
3,C1-C2-C3-N4 -131°; C2-C3-N4-C5 78°; C3-N4-C5-C6 -12°; C5-C6-O7-C8 -173°; C6-O7-C8-C9 -177°,0.99
4,C1-C2-C3-N4 -119°; C2-C3-N4-C5 175°; C3-N4-C5-C6 -135°; C5-C6-O7-C8 -176°; C6-O7-C8-C9 -179°,1.09
5,C1-C2-C3-N4 -8°; C2-C3-N4-C5 171°; C3-N4-C5-C6 -13°; C5-C6-O7-C8 -175°; C6-O7-C8-C9 179°,1.21

## C=C[C@H](N/C=C\OC(C)=O)c1ccc(F)cc1

conformer,shape,energy above the lowest (kcal/mol)
1,C1-C2-C3-N4 -119°; C2-C3-N4-C5 175°; C3-N4-C5-C6 -146°; C5-C6-O7-C8 -178°; C6-O7-C8-C9 -178°,0.00
2,C1-C2-C3-N4 -121°; C2-C3-N4-C5 65°; C3-N4-C5-C6 146°; C5-C6-O7-C8 -176°; C6-O7-C8-C9 -179°,0.10
3,C1-C2-C3-N4 10°; C2-C3-N4-C5 178°; C3-N4-C5-C6 -144°; C5-C6-O7-C8 177°; C6-O7-C8-C9 179°,0.32
4,C1-C2-C3-N4 -114°; C2-C3-N4-C5 65°; C3-N4-C5-C6 -147°; C5-C6-O7-C8 -178°; C6-O7-C8-C9 -178°,0.78
5,C1-C2-C3-N4 -119°; C2-C3-N4-C5 -64°; C3-N4-C5-C6 146°; C5-C6-O7-C8 -180°; C6-O7-C8-C9 179°,0.96

## COC(=O)c1coc(O)n1

conformer,shape,energy above the lowest (kcal/mol)
1,C1-O2-C3-O4 0°; O2-C3-C5-C6 -179°; O7-C8-O9-H15 180°,0.00
2,C1-O2-C3-O4 0°; O2-C3-C5-C6 0°; O7-C8-O9-H15 -180°,0.30
3,C1-O2-C3-O4 0°; O2-C3-C5-C6 180°; O7-C8-O9-H15 0°,2.42
4,C1-O2-C3-O4 0°; O2-C3-C5-C6 1°; O7-C8-O9-H15 0°,3.01

## C=C[C@H]1NC(=O)[C@H]1N

conformer,shape,energy above the lowest (kcal/mol)
1,C1-C2-C3-N4 -3°; C5-C7-N8-H15 42°,0.00
2,C1-C2-C3-N4 132°; C5-C7-N8-H15 34°,0.99
3,C1-C2-C3-N4 128°; C5-C7-N8-H15 -46°,1.01
4,C1-C2-C3-N4 -6°; C5-C7-N8-H15 -178°,1.33
5,C1-C2-C3-N4 137°; C5-C7-N8-H15 173°,1.80